## Dissociation curves, calculated (gas phase, molecules kept rigid in the shapes that they have in contact, zero with the same shapes far apart, machine-learned potential, ±0.4 kJ/mol)

### FC=C=CCCl and Cl (hydrogen chloride), C···Cl

distance (Å): energy (kJ/mol)
3.26: -9
3.46: -15
3.66: -17
3.86: -16
4.06: -14
4.36: -11
4.66: -8
5.16: -5
5.66: -3
6.66: -1
7.66: -1
9.66: 0

### CO (methanol) and [H][H] (hydrogen), O···H

2.21: -1
2.41: -3
2.61: -4
2.81: -3
3.01: -3
3.31: -2
3.61: -1
4.11: -1
4.61: 0
5.61: 0
6.61: 0
8.61: 0

### CS[C@@H](C)O and Cl (hydrogen chloride), S···H

1.77: -13
1.97: -30
2.17: -33
2.37: -31
2.57: -27
2.87: -20
3.17: -14
3.67: -7
4.17: -3
5.17: -1
6.17: 0
8.17: 0

### Br (hydrogen bromide) and CS(C)=O (dimethyl sulfoxide), Br···O

2.68: -17
2.88: -40
3.08: -45
3.28: -42
3.48: -37
3.78: -28
4.08: -21
4.58: -12
5.08: -7
6.08: -3
7.08: -1
9.08: 0

### N#Cc1ccccc1 (benzonitrile) and C=CC=O (acrolein), C···O

2.83: -6
3.03: -11
3.23: -13
3.43: -12
3.63: -11
3.93: -8
4.23: -7
4.73: -4
5.23: -3
6.23: -2
7.23: -1
9.23: 0

### [C-]#[N+]CCC#N and N#Cc1ccccc1 (benzonitrile), C···N

2.79: -19
2.99: -29
3.19: -32
3.39: -30
3.59: -27
3.89: -22
4.19: -18
4.69: -12
5.19: -8
6.19: -4
7.19: -3
9.19: -1